Computed conformers of COC(=O)C[Si](C)(C)[C@H](C)[C@H]1SC[C@@H]1NC(=O)c1ccccc1 (isolated molecules, atoms numbered as in the SMILES, hydrogens last, from a machine-learned potential, ±0.1 kcal/mol)

| conformer | shape | relative energy (kcal/mol) |
| --- | --- | --- |
| 1 | C1-O2-C3-O4 -3°; O2-C3-C5-Si6 -77°; C3-C5-Si6-C7 5°; C5-Si6-C9-C10 -152°; Si6-C9-C11-S12 -171°; hydrogen bond N15-H···O4 1.93 Å | 0.00 |
| 2 | C1-O2-C3-O4 0°; O2-C3-C5-Si6 93°; C3-C5-Si6-C7 -69°; C5-Si6-C9-C10 -165°; Si6-C9-C11-S12 -175° | 2.51 |
| 3 | C1-O2-C3-O4 2°; O2-C3-C5-Si6 108°; C3-C5-Si6-C7 64°; C5-Si6-C9-C10 58°; Si6-C9-C11-S12 -71° | 4.99 |
| 4 | C1-O2-C3-O4 0°; O2-C3-C5-Si6 76°; C3-C5-Si6-C7 37°; C5-Si6-C9-C10 -165°; Si6-C9-C11-S12 -174° | 5.59 |